## Enthalpies of isomers of C17H26N4O2, calculated (isolated molecules, 298.15 K, machine-learned potential, ±1.4 kJ/mol)

isomer: relative enthalpy (kJ/mol)
- C#C[C@]1(CC(=O)O[C@@H]2CCCCNC2)CC[C@H](NN)C[C@H]1C#N: 3.9
- C#C[C@]1(CC(=O)O[C@H]2CCCCNC2)CC[C@H](NN)C[C@H]1C#N: 0.8
- C#C[C@]1(CC(=O)O[C@H]2CCCCNC2)CC[C@@H](NN)C[C@H]1C#N: 10.9
- C#C[C@]1(CC(=O)O[C@H]2CCCCNC2)CC[C@H](NN)C[C@@H]1C#N: 0.0